**Computed bond dissociation enthalpies of CS(=O)C=CC=N (gas phase, 298.15 K, machine-learned potential, ±0.4 kcal/mol)**

bond	radicals formed	bond dissociation enthalpy (kcal/mol)
C-S	[CH3] + N=CC=C[S]=O	50.0
C-S	C[S]=O + [CH]=CC=N	64.0
C-C	[CH]=CS(C)=O + [CH]=N	101.8
C-H	[CH2]S(=O)C=CC=N + [H]	102.3
C-H	CS(=O)[C]=CC=N + [H]	109.1
C-H	CS(=O)C=[C]C=N + [H]	106.1
C-H	CS(=O)C=C[C]=N + [H]	96.9
N-H	CS(=O)C=CC=[N] + [H]	91.4